Isomers of C7H11N3, computed (gas phase, 298.15 K, machine-learned potential, ±1.9 kJ/mol):

isomer	relative enthalpy (kJ/mol)
NCNc1cccc(N)c1	0.0
CN(C)c1cc(N)ccn1	10.6
c1nc2c([nH]1)CCNCC2	13.8
CCc1ncc(CN)cn1	14.3
CN(C)c1ncccc1N	25.8
CCc1cnc(CN)cn1	27.8
CN(C)c1ccc(N)cn1	33.3
NCc1cncc(CN)c1	36.8
CCc1cc(C)c(N)nn1	47.3
CC(C)c1ccc(N)nn1	59.9
N#C[C@]12CNC[C@H]1CCN2	66.3
C=C[C@H](CC)n1cncn1	88.8